House of single atoms of H, O and Si, Si6H4O5, calculated

Start (Å):
Si -2.57 -0.00 0.05
O -1.41 -0.05 -0.05
Si 1.10 0.04 -0.07
O 2.45 -0.05 -0.13
H 2.79 0.91 0.09
Si 2.66 2.28 -0.10
O 2.77 3.52 0.01
H 1.91 4.41 -0.01
Si 1.11 5.44 0.02
O -0.00 6.39 -0.01
H -0.86 5.62 0.03
Si -1.87 4.59 0.01
O -2.65 3.81 -0.02
H -2.58 2.57 0.07
Si -2.80 1.37 0.06

Relaxed: Si6H4O5
Energy released: 1434 kcal/mol, ±2%

Relaxed positions (Å):
Si -1.26 -0.30 0.85
O -0.42 1.30 -0.27
Si 0.81 0.80 0.90
O 1.99 -0.01 0.11
H 2.77 0.47 -0.15
Si 1.14 3.02 1.87
O 0.95 3.93 0.45
H -0.43 2.59 -1.60
Si -0.25 4.56 -0.41
O 0.30 5.95 -1.02
H -0.31 6.49 -1.51
Si -2.41 3.82 -0.44
O -0.73 3.52 -1.69
H -0.57 2.69 1.99
Si -1.54 2.00 0.89

* * *

Ladder of single atoms of C, H and S, C10H4S3

Start (Å):
C (0.03, 0.19, -0.05); C (0.07, 1.34, -0.02); S (-0.06, 2.72, 0.01); H (0.03, 4.13, 0.07); H (0.03, 5.43, -0.03); C (-0.03, 6.79, 0.18); C (0.01, 8.08, -0.04); S (2.74, 0.11, 0.05); C (2.84, 1.47, 0.01); C (2.83, 2.72, 0.01); C (2.91, 4.04, -0.00); H (2.88, 5.48, 0.03); H (2.79, 6.83, -0.14); C (2.95, 8.22, 0.03); C (1.39, 1.53, 0.05); C (1.41, 4.18, 0.03); S (1.52, 6.83, -0.03)

Relaxed: C7H2S2 and C3H2S
Energy released: 3170 kJ/mol, ±2%

* * *

Spring of single atoms of Al, Cl and H, Al8H6Cl10

Start (Å):
Al 2.10 1.62 0.38
Cl 0.75 2.58 0.60
Al -1.02 2.51 1.00
H -2.36 1.42 1.35
Cl -2.57 -0.28 1.80
H -1.99 -1.83 2.16
Al -0.48 -2.77 2.49
Al 1.20 -2.45 2.83
Al 2.32 -1.04 3.15
Cl 2.69 0.58 3.62
Cl 1.87 1.98 3.91
Cl 0.20 2.61 4.27
Cl -1.49 2.33 4.71
Cl -2.54 1.08 5.06
Al -2.62 -0.71 5.35
Al -1.61 -2.12 5.73
H -0.05 -2.64 6.09
Cl 1.42 -2.25 6.49
Cl 2.53 -0.79 6.92
H 2.53 0.95 7.20
Al 1.46 2.13 7.70
H -0.28 2.56 7.99
H -1.72 1.98 8.28
Cl -2.66 0.52 8.63

Relaxed: Al6H4Cl8, Al2HCl and HCl
Energy released: 6940 kJ/mol, ±2%

Heated to 2200 K, 1.5 ps at each temperature: AlHCl2, AlH2Cl, 2 AlCl2, 2 AlH, 2 AlCl and HCl (hydrogen chloride)

* * *

Tree of single atoms of C, H, N and O, CH2N4O4

Start (Å):
N -0.04 1.16 0.03
O 0.05 2.09 0.07
N -0.03 3.23 0.03
H 0.00 4.41 -0.01
N 0.07 5.40 -0.06
O -2.42 2.26 0.04
O -1.12 1.93 0.11
H 1.20 1.92 0.02
N 2.24 2.23 0.03
C -1.47 4.22 0.12
O 1.50 4.29 0.02

Relaxed: CHN2, HNO, NO and O2
Energy released: 46.4 eV, ±2%

* * *

Tree of single atoms of H and N, H5N7

Start (Å):
N -0.08 -0.14 -0.03
H 0.01 0.80 -0.01
N -0.04 1.72 -0.06
N 0.06 2.60 -0.04
N 0.12 3.56 0.05
N -0.04 4.53 0.02
N -1.83 1.99 0.00
H -0.89 1.66 0.04
H 0.96 1.53 0.03
N 1.91 1.87 0.02
H -1.29 3.55 0.04
H 1.21 3.62 0.10

Relaxed: H3N5 and 2 HN
Energy released: 4792 kJ/mol, ±2%

Relaxed positions (Å):
N 1.30 -1.39 0.00
H 0.71 -2.24 0.03
N 0.20 1.80 0.01
N -0.40 3.07 0.03
N 0.49 4.02 0.00
N 0.28 5.27 0.01
N -3.69 2.48 0.07
H -2.67 2.61 0.06
H 1.71 0.80 -0.03
N 1.44 1.78 -0.03
H -0.73 5.39 0.04
H 1.47 3.70 -0.03

* * *

Wheel of single atoms of C, H and N, C5H18N4

Start (Å):
H 3.38 -0.00 -0.02
H 3.14 1.12 0.07
H 2.43 2.09 -0.07
H 1.74 2.79 0.01
H 0.48 3.23 -0.06
H -0.58 3.21 0.10
H -1.59 2.89 -0.03
H -2.44 1.98 0.04
H -3.01 1.19 0.02
H -3.28 0.01 -0.01
H -3.03 -1.14 0.03
H -2.51 -2.11 -0.08
H -1.73 -2.85 -0.11
H -0.56 -3.20 -0.08
H 0.43 -3.15 -0.04
H 1.62 -2.99 -0.05
H 2.47 -2.19 0.06
H 3.01 -1.11 0.06
C -2.13 0.08 -0.07
C -1.06 -0.03 0.11
C -0.01 -0.03 -0.04
C 1.08 -0.01 0.08
C 2.19 0.04 -0.09
N -0.00 -2.25 -0.11
N 0.06 -1.08 -0.06
N 0.08 1.14 0.03
N -0.09 2.32 0.00

Relaxed: C5H4, H2N2, HN2, 5 H2 (hydrogen) and H
Energy released: 60.1 eV, ±2%

Heated to 2200 K, 1.5 ps at each temperature: C5H4, H2N2, 5 H2 (hydrogen), N2 (nitrogen) and 2 H